**Calculated proton affinities (isolated molecules, 298.15 K, ±0.6 kcal/mol)**

CC(=O)NC1CCCC(OC(C)=O)C1

| ion formed | atom | proton affinity (kcal/mol) |
| --- | --- | --- |
| CC(=O)OC1CCCC(NC(C)=[OH+])C1 | O | 221.8 |
| CC(=O)NC1CCCC(OC(C)=[OH+])C1 | O | 208.6 |

CCCCCCC(N)=O

| ion formed | atom | proton affinity (kcal/mol) |
| --- | --- | --- |
| CCCCCCC(N)=[OH+] | O | 212.4 |

CC(C)(C)c1ccc(-c2ccccc2)nn1

| ion formed | atom | proton affinity (kcal/mol) |
| --- | --- | --- |
| CC(C)(C)c1ccc(-c2ccccc2)n[nH+]1 | N | 232.5 |
| CC(C)(C)c1ccc(-c2ccccc2)[nH+]n1 | N | 232.1 |

C=CC(NC(=O)c1ccccc1)N(C)C

| ion formed | atom | proton affinity (kcal/mol) |
| --- | --- | --- |
| C=CC(NC(=O)c1ccccc1)[NH+](C)C | N | 237.1 |

C#CCCC(=O)C=C(O)COC

| ion formed | atom | proton affinity (kcal/mol) |
| --- | --- | --- |
| C#CCCC(=[OH+])C=C(O)COC | O | 213.8 |

C=Cc1cccc(SC)n1

| ion formed | atom | proton affinity (kcal/mol) |
| --- | --- | --- |
| C=Cc1cccc(SC)[nH+]1 | N | 226.0 |
| C=Cc1cccc([SH+]C)n1 | S | 200.4 |